## Enthalpies of isomers (computed, gas phase, 298.15 K)

### C11H12O (±0.5 kcal/mol)

isomer,relative enthalpy (kcal/mol)
CCC1=C[C@@H]1Oc1ccccc1,0.0
CO[C@@H]1C=C1c1ccc(C)cc1,1.2
COc1ccc(C2=C[C@@H]2C)cc1,2.3
C1=C(c2ccco2)[C@@H]1C1CCC1,27.9

### C9H10N2O3 (±0.2 kcal/mol)

isomer,relative enthalpy (kcal/mol)
NC(=O)C/C(=N\O)Oc1ccccc1,0.0
NC(=O)C/C(=N/O)Oc1ccccc1,1.4